Conformers (computed, isolated molecules, atoms numbered as in the SMILES, hydrogens last, ±0.004 eV)

FCBCC(F)F:

{"conformer": "1", "shape": "F1-C2-B3-C4 1°; C2-B3-C4-C5 166°; B3-C4-C5-F6 -63°", "delta_e_ev": 0.000}
{"conformer": "2", "shape": "F1-C2-B3-C4 0°; C2-B3-C4-C5 -179°; B3-C4-C5-F6 -59°", "delta_e_ev": 0.001}
{"conformer": "3", "shape": "F1-C2-B3-C4 3°; C2-B3-C4-C5 27°; B3-C4-C5-F6 59°", "delta_e_ev": 0.017}
{"conformer": "4", "shape": "F1-C2-B3-C4 -180°; C2-B3-C4-C5 0°; B3-C4-C5-F6 58°", "delta_e_ev": 0.046}

FCBCCCl:

{"conformer": "1", "shape": "F1-C2-B3-C4 -1°; C2-B3-C4-C5 162°; B3-C4-C5-Cl6 -63°", "delta_e_ev": 0.000}
{"conformer": "2", "shape": "F1-C2-B3-C4 0°; C2-B3-C4-C5 180°; B3-C4-C5-Cl6 180°", "delta_e_ev": 0.013}
{"conformer": "3", "shape": "F1-C2-B3-C4 4°; C2-B3-C4-C5 55°; B3-C4-C5-Cl6 52°", "delta_e_ev": 0.022}
{"conformer": "4", "shape": "F1-C2-B3-C4 -173°; C2-B3-C4-C5 -10°; B3-C4-C5-Cl6 -67°", "delta_e_ev": 0.070}

FCBCOC(F)(F)F:

{"conformer": "1", "shape": "F1-C2-B3-C4 0°; C2-B3-C4-O5 180°; B3-C4-O5-C6 180°; C4-O5-C6-F7 -180°", "delta_e_ev": 0.000}
{"conformer": "2", "shape": "F1-C2-B3-C4 -180°; C2-B3-C4-O5 1°; B3-C4-O5-C6 180°; C4-O5-C6-F7 -60°", "delta_e_ev": 0.007}
{"conformer": "3", "shape": "F1-C2-B3-C4 -1°; C2-B3-C4-O5 177°; B3-C4-O5-C6 -85°; C4-O5-C6-F7 54°", "delta_e_ev": 0.043}
{"conformer": "4", "shape": "F1-C2-B3-C4 -1°; C2-B3-C4-O5 1°; B3-C4-O5-C6 -180°; C4-O5-C6-F7 -60°", "delta_e_ev": 0.107}
{"conformer": "5", "shape": "F1-C2-B3-C4 0°; C2-B3-C4-O5 13°; B3-C4-O5-C6 82°; C4-O5-C6-F7 70°", "delta_e_ev": 0.121}

FCBCl:

{"conformer": "1", "shape": "F1-C2-B3-Cl4 0°", "delta_e_ev": 0.000}
{"conformer": "2", "shape": "F1-C2-B3-Cl4 -180°", "delta_e_ev": 0.002}